# Geometry (calculated, gas phase, Å, at the energy minimum)

23
C10H10F2S
C -1.591 -0.088 0.614
C -0.940 1.177 0.215
C 2.703 0.477 -2.336
C -2.783 -2.261 0.617
C -2.406 -1.872 1.870
H -2.612 -2.447 2.759
F 2.623 -0.161 -3.538
C 1.234 -0.081 -0.387
H 0.205 2.815 1.185
H -3.313 -3.152 0.328
F 4.026 0.743 -2.134
H 0.681 1.918 -1.080
H 0.486 1.162 1.903
H 0.957 -0.823 0.354
H -1.351 -0.134 2.753
C 2.191 -0.407 -1.259
H 2.665 -1.378 -1.211
C -1.723 -0.624 1.866
C 0.492 1.186 -0.310
H -1.588 1.897 -0.268
H 2.187 1.428 -2.431
C 0.160 1.745 1.054
S -2.303 -1.121 -0.567

Structure: FC(F)/C=C\[C@@H]1C[C@@H]1c1cccs1

20
C5H11FO2S
H -0.683 -1.109 -1.290
C 2.447 -1.580 0.610
H 2.789 -1.288 1.599
C 0.426 0.151 0.973
H -1.702 2.231 -0.846
H -1.161 1.447 1.419
O 1.152 -0.663 -1.487
C -0.427 1.348 0.616
C -2.123 0.146 -0.894
H -2.638 0.251 -1.854
H 3.278 -1.934 0.007
H -0.143 -0.771 1.069
C -1.144 1.298 -0.734
O -1.515 -1.129 -0.793
H 0.217 2.228 0.660
H 1.668 -2.339 0.663
H -2.881 0.185 -0.110
H -0.418 1.266 -1.546
F 1.076 0.413 2.170
S 1.781 -0.149 -0.235

Structure: C[S@@](=O)[C@@H](F)CCCO

29
C14H12O3
H 0.134 -1.592 -1.159
C 1.071 1.484 1.374
C -1.087 2.457 1.768
H -1.714 3.190 2.256
C -1.522 -0.375 -0.656
H 4.691 1.299 3.058
C -1.603 -2.322 -2.157
H 0.729 3.143 2.695
O 2.977 2.315 2.476
H 1.161 -0.146 0.021
H -2.326 -4.800 -4.186
C 0.278 2.436 2.017
C -1.652 1.538 0.891
H -4.377 -3.142 -3.478
O 3.272 0.626 1.030
C 2.541 1.409 1.587
H 4.926 2.510 1.789
C 0.504 0.567 0.498
H -0.148 -3.776 -2.866
O -2.939 -2.151 -2.371
C -0.924 -1.400 -1.286
C 4.389 2.281 2.706
C -2.292 -3.941 -3.541
C -0.870 0.575 0.245
C -3.336 -3.142 -3.212
H -2.718 1.561 0.702
H -2.585 -0.229 -0.809
H 4.578 3.035 3.461
C -1.159 -3.409 -2.853

Structure: COC(=O)c1cccc(/C=C/c2ccco2)c1

29
C14H12O3
C -1.869 -0.828 -1.838
H 3.613 -0.543 -0.027
C -0.533 1.490 3.152
C 1.154 1.097 -2.934
H -0.152 1.442 0.939
H -1.459 2.025 3.264
H -0.831 0.729 -3.696
C 2.431 -0.050 1.602
H 0.093 -1.124 0.040
C 0.150 1.183 1.937
H -4.165 -1.395 -0.690
C 2.633 -0.200 0.282
H 3.041 1.273 -1.925
C -3.417 -2.182 -0.743
C 0.224 0.973 4.151
O -2.103 -1.615 -0.777
O -2.688 -0.615 -2.698
C 0.394 -0.498 -0.787
H 3.237 -0.326 2.270
H -3.443 -2.798 0.148
C 1.671 0.063 -0.803
C -0.497 -0.253 -1.827
C 2.046 0.848 -1.896
H -3.593 -2.781 -1.632
C 1.278 0.497 2.286
C -0.121 0.552 -2.902
H 1.457 1.716 -3.767
H 0.120 0.951 5.220
O 1.329 0.369 3.650

Structure: COC(=O)c1cccc(/C=C\c2ccco2)c1

35
C13H16N4O2
C -0.525 -1.081 0.196
H 1.317 2.696 2.917
C 0.688 -2.499 -3.801
H -0.528 0.964 3.926
C -1.264 0.790 1.829
C 2.052 -2.727 -3.929
C -0.193 1.116 2.904
H 1.002 2.307 0.558
C 1.079 -1.849 -1.552
H 1.117 -0.718 3.108
O -1.904 3.260 -0.693
C 0.174 -2.050 -2.595
H -2.835 0.356 -0.217
C -0.568 -0.585 1.616
N 2.390 -2.063 -1.652
H 2.483 -3.075 -4.856
C -1.987 2.199 -0.097
H -2.315 0.761 2.103
N -1.024 1.776 0.793
H -3.649 1.620 -0.993
C 2.857 -2.494 -2.824
H 1.453 0.312 1.703
H 0.022 -2.666 -4.636
H 3.926 -2.657 -2.873
C 0.111 2.648 1.091
H 1.498 -1.275 0.336
O -1.555 -1.194 -0.453
H -0.116 3.655 0.754
C 0.672 -0.055 2.370
H -0.875 -1.858 -2.447
C 0.288 2.524 2.604
N 0.711 -1.386 -0.281
H -0.351 3.247 3.111
H -1.088 -1.343 2.205
N -3.061 1.343 -0.225

Structure: NC(=O)N1CC[C@@H]2C[C@H](C(=O)Nc3ccccn3)[C@@H]21

35
C13H16N4O2
C -1.318 2.648 0.368
C 2.353 -3.128 -3.320
N -0.861 1.088 1.988
H -1.073 0.494 4.421
N 0.980 -0.718 -0.877
C -2.590 2.633 1.196
C -0.470 -0.091 2.550
N -0.872 -0.304 3.847
H -3.375 2.048 0.717
H -1.502 0.540 0.075
H -0.421 3.478 -1.548
C 1.478 -1.869 -1.497
H 2.792 -5.185 -2.820
H 1.110 2.116 -0.074
C 2.003 -4.066 -1.165
O 0.194 -0.914 1.932
C 1.875 -1.920 -2.838
H -1.721 2.599 3.211
C -0.790 2.568 -1.088
H 0.741 -0.841 0.109
C 0.270 1.567 -0.503
H 2.669 -3.203 -4.351
H -2.787 1.222 2.892
H -0.375 -1.050 4.300
C 2.424 -4.230 -2.476
C 0.789 0.505 -1.443
O 1.011 0.784 -2.611
H 2.038 -4.893 -0.467
H -2.993 3.604 1.474
N 1.539 -2.917 -0.674
H -1.459 2.049 -1.771
H 1.802 -1.042 -3.456
C -0.814 1.250 0.554
H -0.606 3.293 0.893
C -2.039 1.881 2.454

Structure: NC(=O)N1CC[C@@H]2C[C@H](C(=O)Nc3ccccn3)[C@H]21